## Isomers, calculated (isolated molecules, 298.15 K)

### C12H19BrF2N4S2 (±1.3 kJ/mol)

isomer: relative enthalpy (kJ/mol)
- CN[C@@H]1Sc2ncsc2CN([C@@H](Br)C(F)F)C[C@H]1N(C)C: 16.5
- CN[C@@H]1Sc2ncsc2CN([C@@H](Br)C(F)F)C[C@@H]1N(C)C: 5.4
- CN[C@@H]1Sc2ncsc2CN([C@H](Br)C(F)F)C[C@@H]1N(C)C: 8.1
- CN[C@@H]1Sc2ncsc2CN([C@H](Br)C(F)F)C[C@H]1N(C)C: 0.0

### C19H28N2O (±4 kJ/mol)

- O[C@@H](c1ccccc1)[C@@]12CCCC[C@@H]1NC[C@@H]1CCNC[C@H]12: 44.1
- C=Cc1cnc(C)c(CN[C@@H]2COC[C@@H]3[C@H]2C[C@H]3C(C)C)c1: 187.7
- O=C(C[C@@H]1CCC[C@@H]2CCC[C@H]2NC1)[C@H]1CCc2cc[nH]c21: 88.0
- C[C@@H]([C@@H]1CC[C@@H]2Cc3ocnc3[C@H]2CC1)[C@H]1CC[C@@H]2N[C@@H]2C1: 186.5
- CCOc1ccccc1[C@@H](C#N)N[C@@H](C)C1CCCCCC1: 101.5
- c1cncc(OC[C@@H]2CC[C@@H]3CCNC[C@@]34CCCC[C@@H]24)c1: 69.0
- C#CN1CCC[C@@H]2N[C@@]3(O[C@](C)(C#C)CC)CC[C@H]3[C@H]2CC1: 509.4
- CC(=O)N1CCCC[C@@]1(C)/C=N/c1cccc(C(C)(C)C)c1: 0.0

### C6H8ClF3O3 (±2 kJ/mol)

- O=C(O)CCC[C@@H](Cl)OC(F)(F)F: 0.0
- CC(=O)O[C@@H](CCCl)OC(F)(F)F: 17.6
- CC(=O)O[C@@H](CCl)COC(F)(F)F: 34.0
- O=C(COC(F)(F)F)C[C@@H](O)CCl: 85.9
- C[C@@H](CCl)OC(=O)COC(F)(F)F: 50.2
- CC(=O)OCC[C@@H](Cl)OC(F)(F)F: 31.9